Heats of reaction, computed (gas phase, 298.15 K, ±0.6 kcal/mol)

{"reaction": "NC1CCCCC1Br + hydrogen chloride, Cl = NC1CCCCC1Cl + hydrogen bromide, Br", "reaction_enthalpy_kcal_per_mol": 1.9, "delta_g_kcal_per_mol": 1.9}
{"reaction": "NC1CCCCC1Br + chlorine, ClCl = NC1(Cl)CCCCC1Br + hydrogen chloride, Cl", "reaction_enthalpy_kcal_per_mol": -34.9, "delta_g_kcal_per_mol": -33.8}
{"reaction": "NC1CCCCC1Br + chlorine, ClCl = NC1C(Cl)CCCC1Br + hydrogen chloride, Cl", "reaction_enthalpy_kcal_per_mol": -31.7, "delta_g_kcal_per_mol": -31.0}
{"reaction": "NC1CCCCC1Br = NC1=CCCCC1 + hydrogen bromide, Br", "reaction_enthalpy_kcal_per_mol": 14.7, "delta_g_kcal_per_mol": 3.4}
{"reaction": "OCN1CCOC(S)C1 + chlorine, ClCl = OCN1CC(S)OC(Cl)C1 + hydrogen chloride, Cl", "reaction_enthalpy_kcal_per_mol": -30.9, "delta_g_kcal_per_mol": -30.9}
{"reaction": "OCN1CCOC(S)C1 + chlorine, ClCl = OC(Cl)N1CCOC(S)C1 + hydrogen chloride, Cl", "reaction_enthalpy_kcal_per_mol": -35.4, "delta_g_kcal_per_mol": -35.2}
{"reaction": "OCN1CCOC(S)C1 = O=CN1CCOC(S)C1 + hydrogen, [H][H]", "reaction_enthalpy_kcal_per_mol": 2.7, "delta_g_kcal_per_mol": -6.1}
{"reaction": "FCCC(Br)Br + hydrogen chloride, Cl = FCCC(Cl)Br + hydrogen bromide, Br", "reaction_enthalpy_kcal_per_mol": 1.5, "delta_g_kcal_per_mol": 1.5}
{"reaction": "FCCC(Br)Br + chlorine, ClCl = FC(Cl)CC(Br)Br + hydrogen chloride, Cl", "reaction_enthalpy_kcal_per_mol": -30.2, "delta_g_kcal_per_mol": -29.5}
{"reaction": "FCCC(Br)Br + methane, C = BrCBr + CCCF", "reaction_enthalpy_kcal_per_mol": 6.0, "delta_g_kcal_per_mol": 4.1}
{"reaction": "FCCC(Br)Br + chlorine, ClCl = FCC(Cl)C(Br)Br + hydrogen chloride, Cl", "reaction_enthalpy_kcal_per_mol": -26.2, "delta_g_kcal_per_mol": -25.3}